Computed enthalpies of isomers (isolated molecules, 298.15 K)

C7H9Br (±0.008 eV)

isomer: enthalpy above the lowest of these (eV)
C#C[C@H]1CCC[C@@H]1Br: 0.000
C#C[C@H]1CCC[C@H]1Br: 0.035

C8H9NO (±0.009 eV)

C#CC/C(=C\C=C)C(N)=O: 0.000
C#CC/C(=C/C=C)C(N)=O: 0.040

C13H21N5O3S (±0.04 eV)

N[C@H]1[C@@H](CC(=O)c2cnccn2)C[C@H](S(N)(=O)=O)CC[C@H]1N: 0.000
Cc1nsc(OC(=O)[C@]2(N)C[C@@H]3CCC[C@](C)(NN)[C@@]32O)n1: 0.867

C8H9ClO2 (±0.009 eV)

ClC/C=C/OCc1ccco1: 0.000
ClC/C=C\OCc1ccco1: 0.010

C8H14N2O3 (±0.02 eV)

CC(=O)N[C@@H]1CC[C@H]([N+](=O)[O-])CC1: 0.000
CC(=O)N[C@H]1CCC[C@@H]([N+](=O)[O-])C1: 0.008

C10H17NO3Si (±0.03 eV)

CC(=O)C[C@H]1C(=O)NC(=O)[C@@H]1[Si](C)(C)C: 0.000
C[Si](C)(CCCO)c1ccn(C(=O)O)c1: 1.025

C11H25BN2O3 (±0.012 eV)

CCO[C@H]1CC[C@H](B(O)O)[C@@H](N(C)C)[C@@H]1CN: 0.000
CCO[C@H]1CC[C@@H](B(O)O)[C@H](N(C)C)[C@H]1CN: 0.211
CCO[C@H]1CC[C@@H](B(O)O)[C@H](N(C)C)[C@@H]1CN: 0.280
CCO[C@H]1CC[C@H](B(O)O)[C@H](N(C)C)[C@@H]1CN: 0.310

C6H9N5O2 (±0.01 eV)

CC(=O)NCc1nn[nH]c1/C=N\O: 0.000
CC(=O)NCc1nn[nH]c1/C=N/O: 0.056